# Bonds broken and formed, computed (gas phase, 298.15 K, bond dissociation enthalpies in kcal/mol, ±0.5 kcal/mol)

COC1CCNN1 + OO -> OC1CCNN1 + COO
Broken: C-O in COC1CCNN1 86.3, O-O in OO 50.1
Formed: C-O in OC1CCNN1 95.4, O-O in COO 44.1
ΔH = 136.4 - 139.5 = -3.1 kcal/mol